# Heats of reaction (calculated, gas phase, 298.15 K, ±0.6 kcal/mol)

| reaction | type | reaction enthalpy (kcal/mol) |
| --- | --- | --- |
| N#Cc1cocc1CN + nitric acid, O[N+](=O)[O-] ⇌ N#Cc1coc([N+](=O)[O-])c1CN + water, O | nitration of the aromatic ring with nitric acid | -23.0 |
| N#Cc1cocc1CN + chlorine, ClCl ⇌ N#Cc1coc(Cl)c1CN + hydrogen chloride, Cl | chlorination of the aromatic ring | -26.0 |
| N#Cc1cocc1CN + water, O ⇌ NCc1cocc1C(N)=O | addition of water to the C≡N bond | -21.5 |
| N#Cc1cocc1CN + chlorine, ClCl ⇌ N#Cc1cocc1C(N)Cl + hydrogen chloride, Cl | chlorination of a saturated carbon | -32.5 |
| N#Cc1cocc1CN + chlorine, ClCl ⇌ N#Cc1c(CN)coc1Cl + hydrogen chloride, Cl | chlorination of the aromatic ring | -25.6 |
| N#Cc1cocc1CN + methane, C ⇌ methylamine, CN + Cc1cocc1C#N | exchange of groups with methane | 3.8 |
| N#Cc1cocc1CN + nitric acid, O[N+](=O)[O-] ⇌ N#Cc1c(CN)coc1[N+](=O)[O-] + water, O | nitration of the aromatic ring with nitric acid | -20.4 |
| N#Cc1cocc1CN + methane, C ⇌ hydrogen cyanide, C#N + Cc1cocc1CN | exchange of groups with methane | 8.9 |
| N#Cc1cocc1CO + nitric acid, O[N+](=O)[O-] ⇌ N#Cc1coc([N+](=O)[O-])c1CO + water, O | nitration of the aromatic ring with nitric acid | -23.6 |
| N#Cc1cocc1CO ⇌ N#Cc1cocc1C=O + hydrogen, [H][H] | loss of hydrogen from the alcohol | 16.9 |
| N#Cc1cocc1CO + chlorine, ClCl ⇌ N#Cc1coc(Cl)c1CO + hydrogen chloride, Cl | chlorination of the aromatic ring | -25.9 |
| N#Cc1cocc1CO + chlorine, ClCl ⇌ N#Cc1c(CO)coc1Cl + hydrogen chloride, Cl | chlorination of the aromatic ring | -25.6 |
| N#Cc1cocc1CO + water, O ⇌ NC(=O)c1cocc1CO | addition of water to the C≡N bond | -21.8 |
| N#Cc1cocc1CO + methane, C ⇌ hydrogen cyanide, C#N + Cc1cocc1CO | exchange of groups with methane | 7.7 |
| N#Cc1cocc1CO + methane, C ⇌ methanol, CO + Cc1cocc1C#N | exchange of groups with methane | 3.4 |
| N#Cc1cocc1CO + nitric acid, O[N+](=O)[O-] ⇌ N#Cc1c(CO)coc1[N+](=O)[O-] + water, O | nitration of the aromatic ring with nitric acid | -20.7 |
| N#Cc1cocc1Cc1ccccc1 + nitric acid, O[N+](=O)[O-] ⇌ N#Cc1c(Cc2ccccc2)coc1[N+](=O)[O-] + water, O | nitration of the aromatic ring with nitric acid | -20.4 |
| N#Cc1cocc1Cc1ccccc1 + water, O ⇌ NC(=O)c1cocc1Cc1ccccc1 | addition of water to the C≡N bond | -18.3 |
| N#Cc1cocc1Cc1ccccc1 + chlorine, ClCl ⇌ N#Cc1coc(Cl)c1Cc1ccccc1 + hydrogen chloride, Cl | chlorination of the aromatic ring | -26.3 |
| N#Cc1cocc1Cc1ccccc1 + chlorine, ClCl ⇌ N#Cc1cocc1Cc1ccc(Cl)cc1 + hydrogen chloride, Cl | chlorination of the aromatic ring | -29.0 |
| N#Cc1cocc1Cc1ccccc1 + methane, C ⇌ hydrogen cyanide, C#N + Cc1cocc1Cc1ccccc1 | exchange of groups with methane | 8.7 |
| N#Cc1cocc1Cc1ccccc1 + chlorine, ClCl ⇌ N#Cc1cocc1C(Cl)c1ccccc1 + hydrogen chloride, Cl | chlorination of a saturated carbon | -27.2 |
| N#Cc1cocc1Cc1ccccc1 + methane, C ⇌ toluene, Cc1ccccc1 + Cc1cocc1C#N | exchange of groups with methane | 2.6 |
| N#Cc1cocc1Cc1ccccc1 + nitric acid, O[N+](=O)[O-] ⇌ N#Cc1cocc1Cc1ccccc1[N+](=O)[O-] + water, O | nitration of the aromatic ring with nitric acid | -29.2 |
| N#Cc1cocc1N + water, O ⇌ NC(=O)c1cocc1N | addition of water to the C≡N bond | -20.0 |
| N#Cc1cocc1N + chlorine, ClCl ⇌ N#Cc1coc(Cl)c1N + hydrogen chloride, Cl | chlorination of the aromatic ring | -26.5 |
| N#Cc1cocc1N + chlorine, ClCl ⇌ N#Cc1c(N)coc1Cl + hydrogen chloride, Cl | chlorination of the aromatic ring | -25.8 |
| N#Cc1cocc1N + nitric acid, O[N+](=O)[O-] ⇌ N#Cc1coc([N+](=O)[O-])c1N + water, O | nitration of the aromatic ring with nitric acid | -29.6 |
| N#Cc1cocc1N + methane, C ⇌ hydrogen cyanide, C#N + Cc1cocc1N | exchange of groups with methane | 9.3 |
| N#Cc1cocc1N + nitric acid, O[N+](=O)[O-] ⇌ N#Cc1c(N)coc1[N+](=O)[O-] + water, O | nitration of the aromatic ring with nitric acid | -21.2 |